# Computed conformers of CC(=O)CCC(O)=S (gas phase, atoms numbered as in the SMILES, hydrogens last, ±0.004 eV)

{"conformer": "1", "shape": "C1-C2-C4-C5 -158°; C2-C4-C5-C6 70°; C4-C5-C6-O7 -174°; C5-C6-O7-H16 -180°", "delta_e_ev": 0.000}
{"conformer": "2", "shape": "C1-C2-C4-C5 -180°; C2-C4-C5-C6 -179°; C4-C5-C6-O7 78°; C5-C6-O7-H16 -178°", "delta_e_ev": 0.071}
{"conformer": "3", "shape": "C1-C2-C4-C5 -166°; C2-C4-C5-C6 -79°; C4-C5-C6-O7 70°; C5-C6-O7-H16 -5°; hydrogen bond O7-H···O3 1.77 Å", "delta_e_ev": 0.083}
{"conformer": "4", "shape": "C1-C2-C4-C5 97°; C2-C4-C5-C6 -179°; C4-C5-C6-O7 -74°; C5-C6-O7-H16 178°", "delta_e_ev": 0.142}